## Bond lengths and angles, calculated (isolated molecules, atoms numbered as in the SMILES, hydrogens last)

### C=C[C@@H](N/C=C/C)c1ccco1

bond: length (Å)
C1=C2: 1.331
C2-C3: 1.508
C3-N4: 1.452
N4-C5: 1.396
C5=C6: 1.337
C6-C7: 1.497
C3-C8: 1.496
C8:C9: 1.356
C9:C10: 1.433
C10:C11: 1.354
C11:O12: 1.361
O12:C8: 1.362

angle: value (degrees)
C1-C2-C3: 125.3
C2-C3-N4: 108.1
C2-C3-C8: 113.2
N4-C3-C8: 113.7
C3-N4-C5: 119.4
N4-C5-C6: 127.5
C5-C6-C7: 122.5
C3-C8-C9: 133.5
C3-C8-O12: 116.4
C9-C8-O12: 110.1
C8-C9-C10: 106.4
C9-C10-C11: 105.9
C10-C11-O12: 110.6
C11-O12-C8: 106.9

### C=C[C@@H](N/C=C/C1CC1)N(C)C

bond: length (Å)
C1=C2: 1.331
C2-C3: 1.502
C3-N4: 1.450
N4-C5: 1.387
C5=C6: 1.340
C6-C7: 1.483
C7-C8: 1.507
C8-C9: 1.505
C3-N10: 1.458
N10-C11: 1.455
N10-C12: 1.457
C9-C7: 1.501

angle: value (degrees)
C1-C2-C3: 124.3
C2-C3-N4: 110.5
C2-C3-N10: 111.3
N4-C3-N10: 107.1
C3-N4-C5: 121.8
N4-C5-C6: 128.0
C5-C6-C7: 122.6
C6-C7-C8: 119.9
C6-C7-C9: 121.1
C8-C7-C9: 60.0
C7-C8-C9: 59.8
C8-C9-C7: 60.2
C3-N10-C11: 111.6
C3-N10-C12: 110.8

### C=C[C@@H](N/C=C\C1CC1)N(C)C

bond: length (Å)
C1=C2: 1.331
C2-C3: 1.507
C3-N4: 1.448
N4-C5: 1.380
C5=C6: 1.343
C6-C7: 1.484
C7-C8: 1.500
C8-C9: 1.503
C3-N10: 1.462
N10-C11: 1.452
N10-C12: 1.453
C9-C7: 1.514

angle: value (degrees)
C1-C2-C3: 125.3
C2-C3-N4: 111.1
C2-C3-N10: 108.7
N4-C3-N10: 116.8
C3-N4-C5: 121.7
N4-C5-C6: 125.0
C5-C6-C7: 122.4
C6-C7-C8: 119.7
C6-C7-C9: 119.4
C8-C7-C9: 59.8
C7-C8-C9: 60.6
C8-C9-C7: 59.6
C3-N10-C11: 112.2
C3-N10-C12: 112.9

### C=C[C@@H](N/C=C/C1CC1)S(C)(=O)=O

bond: length (Å)
C1=C2: 1.330
C2-C3: 1.503
C3-N4: 1.429
N4-C5: 1.396
C5=C6: 1.337
C6-C7: 1.481
C7-C8: 1.502
C8-C9: 1.504
C3-S10: 1.829
S10-C11: 1.767
S10=O12: 1.437
S10=O13: 1.436
C9-C7: 1.509

angle: value (degrees)
C1-C2-C3: 123.3
C2-C3-N4: 113.9
C2-C3-S10: 106.5
N4-C3-S10: 111.1
C3-N4-C5: 119.6
N4-C5-C6: 125.3
C5-C6-C7: 124.1
C6-C7-C8: 121.5
C6-C7-C9: 120.1
C8-C7-C9: 59.9
C7-C8-C9: 60.3
C8-C9-C7: 59.8
C3-S10-C11: 104.3
C3-S10-O12: 106.8

### C=C[C@@H](N/C=C/C1CC1)c1ccc(Cl)cc1

bond: length (Å)
C1=C2: 1.331
C2-C3: 1.502
C3-N4: 1.451
N4-C5: 1.394
C5=C6: 1.339
C6-C7: 1.483
C7-C8: 1.507
C8-C9: 1.505
C3-C10: 1.519
C10:C11: 1.393
C11:C12: 1.389
C12:C13: 1.389
C13-Cl14: 1.733
C13:C15: 1.387
C15:C16: 1.391
C9-C7: 1.501
C16:C10: 1.391

angle: value (degrees)
C1-C2-C3: 123.8
C2-C3-N4: 108.7
C2-C3-C10: 109.5
N4-C3-C10: 111.8
C3-N4-C5: 119.1
N4-C5-C6: 126.8
C5-C6-C7: 122.9
C6-C7-C8: 119.8
C6-C7-C9: 121.2
C8-C7-C9: 60.0
C7-C8-C9: 59.8
C8-C9-C7: 60.2
C3-C10-C11: 119.3
C3-C10-C16: 121.6

### C=C[C@@H](N/C=C\C1CC1)c1ccc(Cl)cc1

bond: length (Å)
C1=C2: 1.331
C2-C3: 1.502
C3-N4: 1.459
N4-C5: 1.392
C5=C6: 1.341
C6-C7: 1.484
C7-C8: 1.500
C8-C9: 1.503
C3-C10: 1.516
C10:C11: 1.393
C11:C12: 1.389
C12:C13: 1.388
C13-Cl14: 1.732
C13:C15: 1.388
C15:C16: 1.390
C9-C7: 1.513
C16:C10: 1.393

angle: value (degrees)
C1-C2-C3: 123.6
C2-C3-N4: 108.3
C2-C3-C10: 109.8
N4-C3-C10: 111.3
C3-N4-C5: 117.5
N4-C5-C6: 124.6
C5-C6-C7: 123.1
C6-C7-C8: 119.5
C6-C7-C9: 119.5
C8-C7-C9: 59.8
C7-C8-C9: 60.5
C8-C9-C7: 59.7
C3-C10-C11: 119.6
C3-C10-C16: 121.3